Binding of pairs of molecules (computed, gas phase, best geometry found, against the relaxed molecules far apart, ±0.1 kcal/mol)

| pair | binding energy (kcal/mol) | closest contact |
| --- | --- | --- |
| C=CC(=C)CF with COC | 3.6 | H···O 2.42 Å |
| C#CC[C@@H]1CN1 with NC=O | 7.0 | N···H 2.02 Å |
| CS with S=C=S | 2.3 | H···C 2.93 Å |
| [NH4+] with [H][H] | 2.5 | H···H 1.99 Å |